**Tautomeric equilibria (calculated, isolated molecules, 298.15 K, ±0.6 kcal/mol)**

| tautomer A | tautomer B | ΔH (A to B) (kcal/mol) | ΔG (A to B) (kcal/mol) |
| --- | --- | --- | --- |
| COc1cccc(CCOC(C)=O)c1 | C=C(O)OCCc1cccc(OC)c1 | 26.5 | 27.3 |
| COc1cccc(CC[N+](=O)[O-])c1 | COc1cccc(CC=[N+]([O-])O)c1 | 11.7 | 11.5 |
| CS(=O)(=O)CCc1cccc(C(N)=O)c1 | CS(=O)(=O)CCc1cccc(C(=N)O)c1 | 11.6 | 11.9 |
| CS(=O)(=O)CCc1cccc(S)c1 | CS(=O)(=O)CCC1=CC(=S)C=CC1 | 21.9 | 22.1 |
| CS(=O)(=O)CCc1cccc(S)c1 | CS(=O)(=O)CCC1=CC(=S)CC=C1 | 25.4 | 24.7 |
| CS(=O)(=O)CCc1cccc(S)c1 | CS(=O)(=O)CC=C1C=C(S)C=CC1 | 27.9 | 27.3 |
| CS(=O)(=O)CCc1cccc(S)c1 | CS(=O)(=O)CCC1=CC=CC(=S)C1 | 24.7 | 24.8 |
| CS(=O)(=O)c1cccc(CCC(N)=O)c1 | CS(=O)(=O)c1cccc(CC=C(N)O)c1 | 24.2 | 24.4 |
| CS(=O)(=O)c1cccc(CCC(N)=O)c1 | CS(=O)(=O)c1cccc(CCC(=N)O)c1 | 11.8 | 12.3 |
| CS(=O)(=O)c1cccc(CC[N+](=O)[O-])c1 | CS(=O)(=O)c1cccc(CC=[N+]([O-])O)c1 | 11.9 | 11.8 |
| CSCCc1cccc(C(N)=O)c1 | CSCCc1cccc(C(=N)O)c1 | 12.1 | 11.8 |
| CSCCc1cccc(O)c1 | CSCCC1=CC(=O)C=CC1 | 15.8 | 15.5 |
| CSCCc1cccc(O)c1 | CSCCC1=CC(=O)CC=C1 | 17.5 | 16.2 |
| CSCCc1cccc(O)c1 | CSCC=C1C=CCC(O)=C1 | 23.0 | 22.5 |
| CSCCc1cccc(O)c1 | CSCC=C1CC=CC(=O)C1 | 20.5 | 20.1 |
| CSCCc1cccc(OC(C)=O)c1 | C=C(O)Oc1cccc(CCSC)c1 | 25.5 | 25.3 |
| CSc1cccc(CCC(N)=O)c1 | CSc1cccc(CCC(=N)O)c1 | 12.7 | 12.9 |
| CSc1cccc(CCC(N)=O)c1 | CSc1cccc(CC=C(N)O)c1 | 25.0 | 24.9 |
| CSc1cccc(CCOC(C)=O)c1 | C=C(O)OCCc1cccc(SC)c1 | 26.4 | 27.1 |
| Cc1cccc(CCC(N)=O)c1 | Cc1cccc(CC=C(N)O)c1 | 24.3 | 24.3 |
| Cc1cccc(CCC(N)=O)c1 | Cc1cccc(CCC(=N)O)c1 | 11.9 | 12.3 |